**Computed effects of one substituent (isolated molecules, 298.15 K, machine-learned potential, ±0.5 kcal/mol)**

Bond dissociation enthalpy:

substituent,molecule,product,bond dissociation enthalpy (kcal/mol)
carbamoyl,[N-]=[N+]=NC(=O)CCCCC(N)=O,[N-]=[N+]=NC(=O)C[CH]CCC(N)=O + [H],98.8
dimethylamino,CN(C)CCCCC(=O)N=[N+]=[N-],CN(C)CC[CH]CC(=O)N=[N+]=[N-] + [H],99.2
methoxy,COCCCCC(=O)N=[N+]=[N-],COCC[CH]CC(=O)N=[N+]=[N-] + [H],99.5
H,CCCCC(=O)N=[N+]=[N-],CC[CH]CC(=O)N=[N+]=[N-] + [H],99.6
cyano,N#CCCCCC(=O)N=[N+]=[N-],N#CCC[CH]CC(=O)N=[N+]=[N-] + [H],99.7
methoxycarbonyl,COC(=O)CCCCC(=O)N=[N+]=[N-],COC(=O)CC[CH]CC(=O)N=[N+]=[N-] + [H],99.9
formyl,[N-]=[N+]=NC(=O)CCCCC=O,[N-]=[N+]=NC(=O)C[CH]CCC=O + [H],100.0
trifluoromethyl,[N-]=[N+]=NC(=O)CCCCC(F)(F)F,[N-]=[N+]=NC(=O)C[CH]CCC(F)(F)F + [H],100.4

substituent,molecule,product,bond dissociation enthalpy (kcal/mol)
isopropenyl,C=CCC(N)(C#N)C(=C)C,C=CC[C](C#N)C(=C)C + [NH2],68.2
4-cyanophenyl,C=CCC(N)(C#N)c1ccc(C#N)cc1,C=CC[C](C#N)c1ccc(C#N)cc1 + [NH2],68.8
4-(trifluoromethyl)phenyl,C=CCC(N)(C#N)c1ccc(C(F)(F)F)cc1,C=CC[C](C#N)c1ccc(C(F)(F)F)cc1 + [NH2],70.0
dihydroxyboryl,C=CCC(N)(C#N)B(O)O,C=CC[C](C#N)B(O)O + [NH2],73.6
methyl,C=CCC(C)(N)C#N,C=CC[C](C)C#N + [NH2],78.9
H,C=CCC(N)C#N,C=CC[CH]C#N + [NH2],79.2

Loss of carbon dioxide:

substituent,molecule,product,reaction enthalpy (kcal/mol)
carboxy,C[Si](C)(C)CC(C(=O)O)C(=O)O,C[Si](C)(C)CCC(=O)O + O=C=O,-9.1
chloro,C[Si](C)(C)CC(Cl)C(=O)O,C[Si](C)(C)CCCl + O=C=O,-8.9
formyl,C[Si](C)(C)CC(C=O)C(=O)O,C[Si](C)(C)CCC=O + O=C=O,-8.4
difluoromethyl,C[Si](C)(C)CC(C(=O)O)C(F)F,C[Si](C)(C)CCC(F)F + O=C=O,-8.0
H,C[Si](C)(C)CCC(=O)O,CC[Si](C)(C)C + O=C=O,-5.9
cyclobutyl,C[Si](C)(C)CC(C(=O)O)C1CCC1,C[Si](C)(C)CCC1CCC1 + O=C=O,-5.1